**Reaction enthalpies from bond strengths (computed, isolated molecules, 298.15 K, bond dissociation enthalpies in kJ/mol, from a machine-learned potential, ±2 kJ/mol)**

COc1cccc(C#N)c1 + Cl (hydrogen chloride) → N#Cc1cccc(Cl)c1 + CO (methanol): ΔH 19.8 kJ/mol
  broken: C-O in COc1cccc(C#N)c1 429.7, Cl-H in Cl (hydrogen chloride) 431.1
  formed: C-Cl in N#Cc1cccc(Cl)c1 402.9, O-H in CO (methanol) 438.1

CS(=O)(=O)C(O)C(=O)CO + N (ammonia) → CS(=O)(=O)C(N)O + O=CCO: ΔH 41.9 kJ/mol
  broken: C-C in CS(=O)(=O)C(O)C(=O)CO 337.1, N-H in N (ammonia) 448.6
  formed: C-N in CS(=O)(=O)C(N)O 361.1, C-H in O=CCO 382.7

NC(=O)CC1CC1 + Br (hydrogen bromide) → BrCC1CC1 + NC=O (formamide): ΔH 34.8 kJ/mol
  broken: C-C in NC(=O)CC1CC1 350.4, Br-H in Br (hydrogen bromide) 364.7
  formed: C-Br in BrCC1CC1 287.7, C-H in NC=O (formamide) 392.6